Reaction enthalpies from bond strengths, computed (gas phase, 298.15 K, bond dissociation enthalpies in kJ/mol, machine-learned potential, ±2 kJ/mol)

CS(=O)(=O)COCOCC1CC1 + ClCl (chlorine) -> O=S(=O)(CCl)COCOCC1CC1 + Cl (hydrogen chloride); broken C-H in CS(=O)(=O)COCOCC1CC1 437.9, Cl-Cl in ClCl (chlorine) 242.0; formed C-Cl in O=S(=O)(CCl)COCOCC1CC1 343.3, H-Cl in Cl (hydrogen chloride) 431.1; ΔH 679.9 - 774.4 = -94.5 kJ/mol

O=C(S)COC(F)(F)F + ClCl (chlorine) -> Cl (hydrogen chloride) + O=C(S)C(Cl)OC(F)(F)F; broken H-C in O=C(S)COC(F)(F)F 384.8, Cl-Cl in ClCl (chlorine) 242.0; formed H-Cl in Cl (hydrogen chloride) 431.1, C-Cl in O=C(S)C(Cl)OC(F)(F)F 298.7; ΔH 626.8 - 729.8 = -103.0 kJ/mol

O=C(O)CC(=O)NCc1ccccc1 + C (methane) -> CO (methanol) + O=CCC(=O)NCc1ccccc1; broken O-C in O=C(O)CC(=O)NCc1ccccc1 460.9, C-H in C (methane) 438.0; formed O-C in CO (methanol) 384.1, C-H in O=CCC(=O)NCc1ccccc1 377.0; ΔH 898.9 - 761.1 = 137.8 kJ/mol

CCC(F)c1ccco1 + [H][H] (hydrogen) -> FCc1ccco1 (2-fluoromethylfuran) + CC (ethane); broken C-C in CCC(F)c1ccco1 331.6, H-H in [H][H] (hydrogen) 435.4; formed C-H in FCc1ccco1 (2-fluoromethylfuran) 360.2, C-H in CC (ethane) 422.8; ΔH 767.0 - 783.0 = -16.0 kJ/mol